# Acidities of C=CC(O)c1nnns1, computed (isolated molecules, 298.15 K, ±0.02 eV)

ion formed	atom	deprotonation enthalpy (eV)
C=CC([O-])c1nnns1	O	14.990